Distorted molecules: calculated positions (Å), displacements from the relaxed shape (Å), forces (kJ/mol/Å, ±0.9) and work on the way back, half of force times distance (kJ/mol); atoms in the order of the SMILES, hydrogens last

## NCC/N=C\B(O)O

atom  x (Å)   y (Å)   z (Å)   dx (Å)  dy (Å)  dz (Å)  Fx (kJ/mol/Å)  Fy (kJ/mol/Å)  Fz (kJ/mol/Å)  work (kJ/mol)
N1    1.527   -0.141  0.916   0.009   0.034   0.001   63.4           112.7          323.8          -2.4
C2    1.730   -0.545  -0.437  0.008   0.018   0.051   66.8           189.9          -261.5         4.7
C3    0.381   -0.459  -1.248  -0.037  -0.033  0.010   873.1          713.5          -346.0         29.7
N4    0.050   1.043   -1.135  0.074   0.083   0.090   -204.5         -196.4         -114.2         20.9
C5    -1.117  1.248   -0.564  -0.121  -0.016  -0.117  310.6          98.9           171.5          29.6
B6    -1.750  0.380   0.604   0.053   0.050   0.041   -179.3         -245.9         109.4          8.7
O7    -3.088  0.470   0.553   0.072   0.015   0.010   -291.2         -61.2          168.1          10.1
O8    -1.284  -0.514  1.621   -0.074  -0.014  0.174   244.0          236.7          -324.8         38.9
H9    2.221   -0.570  1.642   -0.052  -0.049  0.151   -158.8         128.0          -195.2         13.7
H10   1.512   0.958   1.018   -0.028  0.123   0.030   32.2           -303.3         -30.0          19.6
H11   2.523   0.267   -0.915  0.027   0.232   0.059   -182.3         -239.2         46.7           28.8
H12   2.020   -1.576  -0.631  -0.015  0.030   -0.119  68.3           8.0            82.6           5.3
H13   0.699   -0.804  -2.323  0.102   -0.112  -0.024  -68.8          127.8          153.7          12.5
H14   -0.283  -1.048  -1.003  0.036   0.074   -0.155  -654.5         -545.2         306.1          55.7
H15   -1.325  2.338   -0.392  -0.037  0.023   0.090   -13.3          -74.3          -59.6          3.3
H16   -3.625  -0.031  1.277   -0.056  0.073   0.070   183.2          127.8          -187.2         7.0
H17   -0.298  -0.450  1.317   -0.069  0.037   -0.063  -88.9          -77.6          156.9          3.3

Sum of the work: 289.4 kJ/mol. Energy above the relaxed shape: 283.4 kJ/mol

## O=C1C[C@H](C2CCC2)CO1

atom  x (Å)   y (Å)   z (Å)   dx (Å)  dy (Å)  dz (Å)  Fx (kJ/mol/Å)  Fy (kJ/mol/Å)  Fz (kJ/mol/Å)  work (kJ/mol)
O1    1.869   0.600   3.204   -0.053  -0.006  0.028   -183.6         -340.7         -504.4         1.2
C2    1.171   -0.083  2.312   -0.017  -0.093  -0.132  99.2           586.3          1003.6         94.3
C3    1.457   -0.745  1.109   -0.059  -0.067  -0.025  557.6          270.6          64.6           26.3
C4    0.304   -0.874  0.431   0.149   -0.044  -0.035  -829.1         -130.8         -268.0         54.2
C5    -0.088  0.255   -0.440  0.103   -0.126  -0.066  -401.3         392.9          264.4          54.1
C6    -1.592  0.383   -1.253  -0.094  0.017   -0.052  496.6          -235.5         2.1            25.4
C7    -0.711  1.157   -2.248  0.027   0.044   0.071   -350.0         -139.5         -367.3         20.8
C8    0.471   0.567   -1.738  -0.112  -0.051  -0.047  810.6          70.3           86.3           49.2
C9    -0.795  -0.900  1.688   -0.039  0.041   -0.001  20.7           -344.8         12.6           7.5
O10   -0.145  -0.135  2.722   -0.010  0.007   0.013   42.4           -122.9         -246.4         2.2
H11   2.239   -0.110  0.701   0.005   -0.021  0.131   6.6            9.8            -72.4          4.8
H12   1.979   -1.571  1.349   0.006   0.069   -0.021  146.4          -323.3         77.9           11.5
H13   0.169   -1.773  -0.204  0.080   -0.045  -0.054  23.2           11.1           62.2           1.0
H14   -0.293  1.291   0.211   -0.138  0.007   -0.032  126.8          -229.7         -118.9         7.7
H15   -1.735  -0.641  -1.552  0.011   0.010   -0.046  -68.1          -19.9          -55.6          -0.8
H16   -2.334  0.765   -0.699  0.049   -0.073  0.078   -262.3         148.7          160.9          5.6
H17   -0.926  0.746   -3.272  0.023   -0.089  0.077   5.2            90.4           52.6           1.9
H18   -0.848  2.201   -2.282  -0.004  0.009   -0.069  18.0           112.5          32.0           0.6
H19   0.905   -0.369  -2.156  0.013   -0.035  -0.029  -88.1          45.9           -50.0          0.7
H20   1.549   1.245   -1.664  0.118   -0.052  0.011   -274.8         -139.6         -36.9          12.8
H21   -0.827  -2.125  2.030   0.009   -0.160  -0.025  -16.6          321.8          -65.4          25.0
H22   -1.846  -0.524  1.571   -0.093  0.016   0.050   120.3          -33.5          -33.9          6.7

Sum of the work: 412.9 kJ/mol. Energy above the relaxed shape: 431.3 kJ/mol